Calculated conformers (isolated molecules, atoms numbered as in the SMILES, hydrogens last, ±0.004 eV)

C[Si](C)(C)[C@@H](CO)CCF:

{"conformer": "1", "shape": "C1-Si2-C5-C6 177°; Si2-C5-C6-O7 -157°; C5-C6-O7-H23 -74°; Si2-C5-C8-C9 171°; C5-C8-C9-F10 75°", "energy_above_the_lowest_ev": 0.000}
{"conformer": "2", "shape": "C1-Si2-C5-C6 -89°; Si2-C5-C6-O7 60°; C5-C6-O7-H23 176°; Si2-C5-C8-C9 60°; C5-C8-C9-F10 57°", "energy_above_the_lowest_ev": 0.009}
{"conformer": "3", "shape": "C1-Si2-C5-C6 -83°; Si2-C5-C6-O7 56°; C5-C6-O7-H23 169°; Si2-C5-C8-C9 155°; C5-C8-C9-F10 66°", "energy_above_the_lowest_ev": 0.029}
{"conformer": "4", "shape": "C1-Si2-C5-C6 -60°; Si2-C5-C6-O7 -163°; C5-C6-O7-H23 177°; Si2-C5-C8-C9 173°; C5-C8-C9-F10 -171°", "energy_above_the_lowest_ev": 0.042}
{"conformer": "5", "shape": "C1-Si2-C5-C6 147°; Si2-C5-C6-O7 61°; C5-C6-O7-H23 178°; Si2-C5-C8-C9 69°; C5-C8-C9-F10 -72°", "energy_above_the_lowest_ev": 0.045}

C[Si](C)(C)[C@@H](CO)Cc1ccc([N+](=O)[O-])cc1:

{"conformer": "1", "shape": "C1-Si2-C5-C6 39°; Si2-C5-C6-O7 60°; C5-C6-O7-H30 177°; Si2-C5-C8-C9 174°; C5-C8-C9-C10 -76°", "energy_above_the_lowest_ev": 0.000}
{"conformer": "2", "shape": "C1-Si2-C5-C6 -78°; Si2-C5-C6-O7 -174°; C5-C6-O7-H30 179°; Si2-C5-C8-C9 62°; C5-C8-C9-C10 62°", "energy_above_the_lowest_ev": 0.047}
{"conformer": "3", "shape": "C1-Si2-C5-C6 -52°; Si2-C5-C6-O7 -173°; C5-C6-O7-H30 173°; Si2-C5-C8-C9 -68°; C5-C8-C9-C10 101°", "energy_above_the_lowest_ev": 0.048}
{"conformer": "4", "shape": "C1-Si2-C5-C6 39°; Si2-C5-C6-O7 60°; C5-C6-O7-H30 83°; Si2-C5-C8-C9 179°; C5-C8-C9-C10 114°", "energy_above_the_lowest_ev": 0.067}
{"conformer": "5", "shape": "C1-Si2-C5-C6 42°; Si2-C5-C6-O7 -173°; C5-C6-O7-H30 -78°; Si2-C5-C8-C9 60°; C5-C8-C9-C10 -117°", "energy_above_the_lowest_ev": 0.081}

C[Si](C)(C)C[C@@H](F)CO:

{"conformer": "1", "shape": "C1-Si2-C5-C6 43°; Si2-C5-C6-F7 50°; C5-C6-C8-O9 180°; C6-C8-O9-H24 56°", "energy_above_the_lowest_ev": 0.000}
{"conformer": "2", "shape": "C1-Si2-C5-C6 -77°; Si2-C5-C6-F7 47°; C5-C6-C8-O9 -58°; C6-C8-O9-H24 -59°", "energy_above_the_lowest_ev": 0.027}
{"conformer": "3", "shape": "C1-Si2-C5-C6 -41°; Si2-C5-C6-F7 179°; C5-C6-C8-O9 -52°; C6-C8-O9-H24 -61°", "energy_above_the_lowest_ev": 0.031}
{"conformer": "4", "shape": "C1-Si2-C5-C6 -60°; Si2-C5-C6-F7 163°; C5-C6-C8-O9 -178°; C6-C8-O9-H24 54°", "energy_above_the_lowest_ev": 0.032}
{"conformer": "5", "shape": "C1-Si2-C5-C6 164°; Si2-C5-C6-F7 -63°; C5-C6-C8-O9 176°; C6-C8-O9-H24 56°", "energy_above_the_lowest_ev": 0.079}

Cc1ccc([C@@H](CO)CCC(=O)O)cc1:

{"conformer": "1", "shape": "C4-C5-C6-C7 -30°; C5-C6-C7-O8 -172°; C6-C7-O8-H24 -81°; C5-C6-C9-C10 -64°; C6-C9-C10-C11 -85°; hydrogen bond O8-H···O12 1.98 Å", "energy_above_the_lowest_ev": 0.000}
{"conformer": "2", "shape": "C4-C5-C6-C7 116°; C5-C6-C7-O8 -59°; C6-C7-O8-H24 57°; C5-C6-C9-C10 58°; C6-C9-C10-C11 68°", "energy_above_the_lowest_ev": 0.004}
{"conformer": "3", "shape": "C4-C5-C6-C7 -68°; C5-C6-C7-O8 -60°; C6-C7-O8-H24 57°; C5-C6-C9-C10 60°; C6-C9-C10-C11 -178°", "energy_above_the_lowest_ev": 0.012}
{"conformer": "4", "shape": "C4-C5-C6-C7 -81°; C5-C6-C7-O8 63°; C6-C7-O8-H24 -65°; C5-C6-C9-C10 60°; C6-C9-C10-C11 179°", "energy_above_the_lowest_ev": 0.050}
{"conformer": "5", "shape": "C4-C5-C6-C7 112°; C5-C6-C7-O8 -60°; C6-C7-O8-H24 56°; C5-C6-C9-C10 59°; C6-C9-C10-C11 178°", "energy_above_the_lowest_ev": 0.054}

Cc1ccc([C@@H](CO)CCF)cc1:

{"conformer": "1", "shape": "C4-C5-C6-C7 -62°; C5-C6-C7-O8 -59°; C6-C7-O8-H22 55°; C5-C6-C9-C10 61°; C6-C9-C10-F11 62°", "energy_above_the_lowest_ev": 0.000}
{"conformer": "2", "shape": "C4-C5-C6-C7 130°; C5-C6-C7-O8 76°; C6-C7-O8-H22 81°; C5-C6-C9-C10 176°; C6-C9-C10-F11 74°", "energy_above_the_lowest_ev": 0.052}
{"conformer": "3", "shape": "C4-C5-C6-C7 120°; C5-C6-C7-O8 73°; C6-C7-O8-H22 -175°; C5-C6-C9-C10 63°; C6-C9-C10-F11 62°", "energy_above_the_lowest_ev": 0.056}
{"conformer": "4", "shape": "C4-C5-C6-C7 114°; C5-C6-C7-O8 -163°; C6-C7-O8-H22 -76°; C5-C6-C9-C10 173°; C6-C9-C10-F11 79°", "energy_above_the_lowest_ev": 0.058}
{"conformer": "5", "shape": "C4-C5-C6-C7 115°; C5-C6-C7-O8 -58°; C6-C7-O8-H22 54°; C5-C6-C9-C10 169°; C6-C9-C10-F11 -60°", "energy_above_the_lowest_ev": 0.061}

Cc1ccc([C@@H](CO)CCO)cc1:

{"conformer": "1", "shape": "C4-C5-C6-C7 117°; C5-C6-C7-O8 -59°; C6-C7-O8-H22 54°; C5-C6-C9-C10 60°; C6-C9-C10-O11 61°", "energy_above_the_lowest_ev": 0.000}
{"conformer": "2", "shape": "C4-C5-C6-C7 -68°; C5-C6-C7-O8 -165°; C6-C7-O8-H22 -67°; C5-C6-C9-C10 168°; C6-C9-C10-O11 80°; hydrogen bond O8-H···O11 1.84 Å", "energy_above_the_lowest_ev": 0.005}
{"conformer": "3", "shape": "C4-C5-C6-C7 111°; C5-C6-C7-O8 -163°; C6-C7-O8-H22 172°; C5-C6-C9-C10 170°; C6-C9-C10-O11 78°; hydrogen bond O11-H···O8 1.85 Å", "energy_above_the_lowest_ev": 0.017}
{"conformer": "4", "shape": "C4-C5-C6-C7 97°; C5-C6-C7-O8 62°; C6-C7-O8-H22 -67°; C5-C6-C9-C10 53°; C6-C9-C10-O11 55°", "energy_above_the_lowest_ev": 0.028}
{"conformer": "5", "shape": "C4-C5-C6-C7 154°; C5-C6-C7-O8 65°; C6-C7-O8-H22 58°; C5-C6-C9-C10 -59°; C6-C9-C10-O11 -81°; hydrogen bond O8-H···O11 1.81 Å", "energy_above_the_lowest_ev": 0.035}